Relaxed molecules, computed positions (Å). Atoms in the order of the SMILES, hydrogens last

## N/N=C\O

Bonds of each atom but hydrogen, with their lengths:
N1: N2 1.457, H5 1.013, H6 1.013
N2: N1 1.457, C3 1.278
C3: N2 1.278, O4 1.333, H7 1.079
O4: C3 1.333, H8 0.979

atom x y z
N1 -0.247 -0.677 0.876
N2 0.547 -0.655 -0.346
C3 0.385 0.474 -0.923
O4 -0.382 1.474 -0.490
H5 -0.860 -1.478 0.779
H6 0.405 -0.936 1.607
H7 0.902 0.674 -1.849
H8 -0.752 1.124 0.346

## COP(=O)(OC)OCC(C)(C)C

Bonds of each atom but hydrogen, with their lengths:
C1: O2 1.435, H13 1.088, H14 1.085, H15 1.088
O2: C1 1.435, P3 1.572
P3: O2 1.572, O4 1.460, O5 1.572, O7 1.568
O4: P3 1.460
O5: P3 1.572, C6 1.434
C6: O5 1.434, H16 1.084, H17 1.089, H18 1.086
O7: P3 1.568, C8 1.441
C8: O7 1.441, C9 1.519, H19 1.091, H20 1.093
C9: C8 1.519, C10 1.526, C11 1.526, C12 1.526
C10: C9 1.526, H21 1.091, H22 1.089, H23 1.089
C11: C9 1.526, H24 1.091, H25 1.091, H26 1.091
C12: C9 1.526, H27 1.089, H28 1.091, H29 1.090

atom x y z
C1 -0.312 2.777 2.886
O2 -0.515 2.008 1.692
P3 -0.335 0.449 1.775
O4 0.815 -0.014 2.547
O5 -1.737 -0.033 2.298
C6 -1.863 -1.397 2.721
O7 -0.366 0.022 0.267
C8 0.846 0.134 -0.505
C9 0.617 -0.448 -1.889
C10 -0.489 0.323 -2.603
C11 1.929 -0.301 -2.655
C12 0.243 -1.923 -1.779
H13 -1.131 2.606 3.582
H14 -0.299 3.818 2.582
H15 0.634 2.505 3.350
H16 -2.839 -1.486 3.185
H17 -1.803 -2.060 1.859
H18 -1.079 -1.642 3.432
H19 1.641 -0.400 0.018
H20 1.114 1.191 -0.577
H21 -0.234 1.381 -2.683
H22 -0.632 -0.067 -3.610
H23 -1.432 0.240 -2.065
H24 2.220 0.747 -2.742
H25 1.821 -0.704 -3.663
H26 2.738 -0.841 -2.161
H27 -0.690 -2.047 -1.232
H28 0.117 -2.354 -2.773
H29 1.021 -2.484 -1.261

## O=C(O)CCOC(=O)/C=C\C(F)(F)F

Bonds of each atom but hydrogen, with their lengths:
O1: C2 1.202
C2: O1 1.202, O3 1.345, C4 1.507
O3: C2 1.345, H15 0.966
C4: C2 1.507, C5 1.506, H16 1.092, H17 1.089
C5: C4 1.506, O6 1.436, H18 1.088, H19 1.088
O6: C5 1.436, C7 1.330
C7: O6 1.330, O8 1.206, C9 1.484
O8: C7 1.206
C9: C7 1.484, C10 1.335, H20 1.081
C10: C9 1.335, C11 1.505, H21 1.081
C11: C10 1.505, F12 1.334, F13 1.335, F14 1.341
F12: C11 1.334
F13: C11 1.335
F14: C11 1.341

atom x y z
O1 2.214 0.942 1.463
C2 1.998 -0.238 1.532
O3 2.932 -1.172 1.280
C4 0.687 -0.862 1.934
C5 -0.464 0.092 1.753
O6 -0.600 0.282 0.336
C7 -1.566 1.115 -0.041
O8 -2.309 1.687 0.717
C9 -1.649 1.292 -1.512
C10 -1.088 0.568 -2.483
C11 -0.208 -0.647 -2.363
F12 0.995 -0.375 -1.855
F13 -0.754 -1.621 -1.631
F14 -0.007 -1.153 -3.589
H15 3.739 -0.693 1.049
H16 0.769 -1.145 2.986
H17 0.532 -1.777 1.364
H18 -1.391 -0.318 2.148
H19 -0.269 1.054 2.222
H20 -2.283 2.120 -1.796
H21 -1.275 0.847 -3.510

## FC[C@@H](Cl)CCC(F)(F)F

Bonds of each atom but hydrogen, with their lengths:
F1: C2 1.385
C2: F1 1.385, C3 1.513, H11 1.089, H12 1.089
C3: C2 1.513, Cl4 1.792, C5 1.515, H13 1.088
Cl4: C3 1.792
C5: C3 1.515, C6 1.520, H14 1.091, H15 1.091
C6: C5 1.520, C7 1.503, H16 1.089, H17 1.089
C7: C6 1.503, F8 1.338, F9 1.339, F10 1.339
F8: C7 1.338
F9: C7 1.339
F10: C7 1.339

atom x y z
F1 1.905 1.987 1.159
C2 0.625 2.345 0.770
C3 -0.249 1.110 0.790
Cl4 -1.911 1.663 0.411
C5 0.212 0.060 -0.200
C6 -0.606 -1.219 -0.124
C7 -0.082 -2.276 -1.055
F8 -0.815 -3.393 -0.988
F9 -0.095 -1.869 -2.331
F10 1.181 -2.615 -0.765
H11 0.674 2.763 -0.234
H12 0.253 3.095 1.466
H13 -0.289 0.704 1.799
H14 1.258 -0.155 0.023
H15 0.166 0.478 -1.207
H16 -1.645 -1.036 -0.393
H17 -0.585 -1.639 0.881